One bond to hydrogen stretched or pressed, computed positions (Å) and forces (meV/Å, ±9). Atoms in the order of the SMILES, hydrogens last

molecule	bond	relaxed length (Å)	length (Å)	force on H, away from its neighbour (meV/Å)	energy above the relaxed shape (meV)
CC(C)c1cc(Br)no1	C1–H12	1.090	1.417	-4528	1002
CN(C)CN(C=O)CF	C3–H14	1.099	1.208	-2450	149
NCN(C=O)CCO	C7–H17	1.090	1.003	3663	146
O=C[SiH2]CCC(=O)O	Si3–H10	1.482	1.927	-3110	954
C[S@@](=O)C[C@H](Cl)C1CCC1	C1–H12	1.088	1.001	3779	152
CC(C)[C@H]1C=C[C@H](c2cccs2)C=C1	C6–H24	1.083	1.301	-4106	549
O=C[C@@H](/C=C\C(F)(F)F)B(O)O	C2–H13	1.104	1.016	3414	137
C=C/C=C(/C(=O)C(=C)C)C(F)(F)F	C8–H19	1.079	0.992	3985	160

CC(C)c1cc(Br)no1

atom x y z Fx Fy Fz
C1 1.841 -0.488 0.525 -792 -3503 -43
C2 0.820 0.270 -0.322 -37 -379 -9
C3 0.841 -0.212 -1.773 7 31 -34
C4 -0.547 0.142 0.256 -65 -61 35
C5 -1.440 1.038 0.748 -5 31 7
C6 -2.535 0.222 1.127 16 -42 -21
Br7 -4.139 0.784 1.882 -7 7 9
N8 -2.339 -1.048 0.894 23 55 -8
O9 -1.060 -1.102 0.334 -20 30 -7
H10 2.841 -0.346 0.119 -40 -288 -25
H11 1.834 -0.140 1.557 -74 -290 13
H12 1.552 -1.875 0.523 939 4430 17
H13 1.060 1.335 -0.298 67 -10 39
H14 0.123 0.336 -2.381 -3 18 -7
H15 0.594 -1.271 -1.824 3 2 26
H16 1.834 -0.070 -2.198 -12 -8 11
H17 -1.346 2.104 0.832 -4 -18 -2

CN(C)CN(C=O)CF

atom x y z Fx Fy Fz
C1 -0.637 -0.908 -2.114 -43 -6 -45
N2 -0.352 -0.009 -1.009 214 86 -115
C3 0.594 1.017 -1.423 1742 -944 -637
C4 0.158 -0.757 0.122 -2 -22 54
N5 0.119 0.046 1.329 3 -1 -6
C6 1.270 0.432 1.959 26 9 18
O7 2.390 0.216 1.558 -9 -4 0
C8 -1.141 0.324 1.904 -13 7 5
F9 -1.615 -0.773 2.616 -4 -2 -3
H10 -1.365 -1.656 -1.806 -2 4 8
H11 -1.058 -0.338 -2.940 11 -7 12
H12 0.263 -1.425 -2.481 5 14 23
H13 0.818 1.674 -0.584 90 -61 -41
H14 1.633 0.542 -1.817 -2099 980 798
H15 0.154 1.612 -2.221 87 -61 -36
H16 -0.474 -1.633 0.267 -2 3 -5
H17 1.196 -1.082 -0.009 -9 14 -20
H18 1.066 0.988 2.886 -1 -1 -10
H19 -1.864 0.534 1.120 1 -3 7
H20 -1.059 1.154 2.602 4 -5 -7

NCN(C=O)CCO

atom x y z Fx Fy Fz
N1 -1.253 1.193 0.813 0 21 -15
C2 0.170 0.958 1.063 9 9 16
N3 0.569 -0.336 0.556 21 -20 -9
C4 0.202 -1.419 1.285 28 1 -34
O5 -0.416 -1.362 2.332 -21 3 40
C6 1.065 -0.486 -0.803 -18 -16 72
C7 -0.029 -0.427 -1.859 -1388 552 3087
O8 -0.649 0.833 -1.930 -59 63 35
H9 -1.492 2.145 1.061 -1 -7 2
H10 -1.786 0.583 1.421 -10 -9 9
H11 0.745 1.717 0.537 -8 -8 0
H12 0.416 0.979 2.124 1 4 4
H13 0.531 -2.370 0.842 2 5 -3
H14 1.797 0.300 -0.992 -5 -2 3
H15 1.580 -1.447 -0.868 -12 12 8
H16 -0.758 -1.221 -1.660 -32 -1 69
H17 0.381 -0.603 -2.757 1495 -629 -3284
H18 -1.111 0.978 -1.085 -3 20 1

O=C[SiH2]CCC(=O)O

atom x y z Fx Fy Fz
O1 2.313 0.739 -0.191 -62 -97 23
C2 2.087 -0.355 0.300 148 147 62
Si3 0.632 -0.574 1.516 890 807 2344
C4 -0.780 0.563 1.008 32 86 154
C5 -0.857 0.919 -0.474 44 -11 -52
C6 -0.756 -0.284 -1.360 -55 79 -76
O7 -0.277 -1.343 -1.029 43 -45 70
O8 -1.228 -0.063 -2.597 28 -19 61
H9 2.736 -1.209 0.017 -61 -4 34
H10 1.292 0.009 3.230 -1059 -951 -2765
H11 0.257 -1.993 1.645 50 70 117
H12 -0.691 1.486 1.583 -11 -25 -14
H13 -1.712 0.091 1.325 10 -27 21
H14 -0.022 1.564 -0.755 0 -1 5
H15 -1.771 1.458 -0.721 8 -9 25
H16 -1.070 -0.872 -3.101 -6 0 -7

C[S@@](=O)C[C@H](Cl)C1CCC1

atom x y z Fx Fy Fz
C1 3.730 -0.793 -0.642 1532 -78 3269
S2 2.817 0.326 0.426 19 36 92
O3 2.673 1.605 -0.314 7 -17 -15
C4 1.225 -0.514 0.234 2 -20 9
C5 0.120 0.307 0.864 6 25 0
Cl6 0.285 0.267 2.655 5 -1 -5
C7 -1.251 -0.180 0.473 -18 -3 1
C8 -1.676 0.032 -1.001 -14 3 16
C9 -3.089 0.388 -0.489 4 -1 11
C10 -2.473 0.659 0.901 14 12 9
H11 3.721 -1.793 -0.211 29 37 40
H12 3.314 -0.784 -1.552 -1594 38 -3426
H13 4.750 -0.419 -0.692 15 -6 66
H14 1.285 -1.507 0.681 -1 9 -10
H15 1.048 -0.591 -0.842 -11 0 -23
H16 0.241 1.354 0.582 0 -19 3
H17 -1.374 -1.224 0.770 -1 4 0
H18 -1.176 0.905 -1.423 9 8 -9
H19 -1.573 -0.805 -1.687 7 -10 -10
H20 -3.611 1.205 -0.979 -2 2 -6
H21 -3.735 -0.488 -0.472 -4 -10 0
H22 -2.192 1.707 1.016 -3 -5 -4
H23 -3.020 0.340 1.783 -2 -4 -7

CC(C)[C@H]1C=C[C@H](c2cccs2)C=C1

atom x y z Fx Fy Fz
C1 -0.848 0.316 3.816 -16 30 17
C2 -0.411 -0.683 2.752 11 -34 -35
C3 -1.601 -1.486 2.242 -15 10 21
C4 0.359 0.009 1.600 -25 32 8
C5 1.003 -1.009 0.709 166 -229 -108
C6 0.777 -1.118 -0.600 1696 -2604 -1908
C7 -0.137 -0.203 -1.367 73 -136 -190
C8 0.570 0.399 -2.554 4 8 10
C9 0.280 0.240 -3.880 -16 6 -23
C10 1.167 0.953 -4.735 15 3 -4
C11 2.117 1.640 -4.036 -36 -19 8
S12 1.937 1.425 -2.346 14 5 4
C13 -0.728 0.864 -0.487 36 -18 79
C14 -0.497 0.960 0.822 -28 42 0
H15 -0.008 0.917 4.167 -5 -8 0
H16 -1.277 -0.201 4.674 9 4 -14
H17 -1.610 0.994 3.430 8 -6 4
H18 0.298 -1.378 3.214 3 3 5
H19 -2.081 -2.019 3.063 7 3 -10
H20 -2.342 -0.825 1.790 -4 -1 0
H21 -1.298 -2.214 1.491 7 -9 -6
H22 1.158 0.588 2.083 1 -4 -15
H23 1.685 -1.705 1.186 -20 17 1
H24 1.383 -2.039 -1.290 -1911 2916 2169
H25 -0.954 -0.800 -1.791 5 2 6
H26 -0.544 -0.366 -4.229 3 -6 4
H27 1.103 0.954 -5.812 -1 1 12
H28 2.909 2.258 -4.421 11 11 -6
H29 -1.355 1.596 -0.980 -1 -3 -19
H30 -0.952 1.777 1.370 7 -17 -10

O=C[C@@H](/C=C\C(F)(F)F)B(O)O

atom x y z Fx Fy Fz
O1 2.309 -1.040 1.919 238 85 49
C2 1.177 -1.194 1.534 1538 2537 -1000
C3 0.466 -0.223 0.627 56 90 -35
C4 -0.304 -0.952 -0.430 -6 -8 -20
C5 -0.404 -0.631 -1.721 25 10 45
C6 0.292 0.535 -2.343 -5 7 21
F7 -0.074 0.686 -3.615 1 -1 -11
F8 1.623 0.424 -2.317 -1 3 -1
F9 0.004 1.704 -1.717 1 -11 -8
B10 -0.579 0.639 1.485 7 7 -23
O11 -1.075 1.824 1.056 3 -1 -1
O12 -0.994 0.124 2.669 -24 7 27
H13 0.632 -2.000 1.826 -1815 -2713 1001
H14 1.213 0.444 0.196 -11 17 -7
H15 -0.855 -1.825 -0.095 -6 3 -6
H16 -0.998 -1.219 -2.402 -20 -14 -19
H17 -0.755 2.085 0.190 -1 -3 5
H18 -1.630 0.691 3.112 20 -17 -14

C=C/C=C(/C(=O)C(=C)C)C(F)(F)F

atom x y z Fx Fy Fz
C1 3.582 -0.280 -0.432 43 -1 -1
C2 2.584 -0.434 0.447 -30 0 -17
C3 1.200 -0.273 0.038 12 18 -22
C4 0.092 -0.414 0.787 -34 0 6
C5 -1.262 -0.453 0.148 1 7 -4
O6 -2.021 -1.361 0.426 8 14 0
C7 -1.664 0.596 -0.830 -83 -18 -69
C8 -1.049 1.785 -0.862 -2943 -796 -2302
C9 -2.855 0.260 -1.672 -6 19 9
C10 0.141 -0.754 2.254 3 -1 39
F11 -1.007 -0.465 2.865 21 -2 -13
F12 0.402 -2.047 2.471 -7 11 -7
F13 1.098 -0.054 2.886 -12 -8 -9
H14 3.385 -0.020 -1.463 -7 4 -15
H15 4.613 -0.411 -0.139 -15 6 -1
H16 2.802 -0.696 1.471 4 -5 26
H17 1.050 -0.051 -1.013 5 -3 12
H18 -1.392 2.564 -1.529 -40 -44 -22
H19 -0.284 1.994 -0.266 3075 834 2394
H20 -3.082 1.076 -2.355 -1 -12 14
H21 -2.679 -0.648 -2.246 3 -16 -7
H22 -3.720 0.068 -1.040 4 -5 -10